Calculated tautomeric equilibria (isolated molecules, 298.15 K, machine-learned potential, ±0.4 kcal/mol)

| tautomer A | tautomer B | ΔH (A to B) (kcal/mol) | ΔG (A to B) (kcal/mol) |
| --- | --- | --- | --- |
| N#CC1=CCC(=S)C=C1 | N#Cc1ccc(S)cc1 | -26.4 | -26.3 |